# Isomers, calculated (gas phase, 298.15 K, from a machine-learned potential, ±0.3 kcal/mol)

## C12H16F3N5O2

isomer: enthalpy above the lowest of these (kcal/mol)
O=C(Nc1ccncn1)N[C@H]1CCC[C@H](OC(F)(F)F)CN1: 0.0
O=C(Nc1ccncn1)N[C@H]1CCC[C@@H](OC(F)(F)F)CN1: 1.8

## C19H31N3OS

O[C@H](c1cccnc1)[C@@H]1CNCC[C@H](CCC[C@H]2CCCCS2)N1: 0.0
O[C@H](c1cccnc1)[C@H]1CNCC[C@@H](CCC[C@@H]2CCCCS2)N1: 1.7
O[C@H](c1cccnc1)[C@H]1CNCC[C@H](CCC[C@H]2CCCCS2)N1: 2.0
O[C@H](c1cccnc1)[C@H]1CNCC[C@@H](CCC[C@H]2CCCCS2)N1: 2.1

## C8H11F3N2O

C=C[C@H](N/C=C/C(F)(F)F)NC(C)=O: 0.0
C=C[C@H](N/C=C\C(F)(F)F)NC(C)=O: 0.7